## Computed vibrations (gas phase, harmonic)

### N#CCS[C@@H]1C[C@H]2CCCN[C@@H]2O1, C9H14N2OS

Harmonic vibrations (cm^-1): 34, 37, 67, 113, 165, 200, 220, 278, 323, 342, 354, 368, 404, 445, 496, 512, 555, 611, 690, 728, 753, 822, 860, 875, 880, 894, 929, 942, 948, 982, 999, 1034, 1093, 1101, 1111, 1131, 1159, 1166, 1196, 1205, 1216, 1257, 1264, 1281, 1291, 1303, 1331, 1340, 1347, 1368, 1379, 1387, 1422, 1447, 1456, 1477, 1488, 1497, 1504, 1512, 2292, 2877, 2948, 3024, 3044, 3045, 3057, 3084, 3085, 3086, 3097, 3100, 3118, 3142, 3510
Zero-point energy: 6.206 eV
Entropy at 298.15 K (vibrations below 60 cm^-1 counted as 60): 459.3 J/(mol K)
Rotational constants (GHz): 1.691, 0.380, 0.352

### N#CCS[C@@H]1C[C@H]2CCCN[C@H]2O1, C9H14N2OS

Harmonic vibrations (cm^-1): 28, 43, 70, 103, 169, 174, 201, 256, 294, 353, 354, 392, 428, 447, 498, 517, 626, 657, 701, 738, 742, 778, 809, 872, 884, 894, 910, 942, 943, 960, 986, 1010, 1051, 1080, 1087, 1104, 1135, 1192, 1204, 1216, 1231, 1236, 1263, 1280, 1295, 1309, 1329, 1349, 1357, 1360, 1372, 1387, 1407, 1453, 1456, 1486, 1495, 1498, 1513, 1520, 2292, 2997, 3028, 3034, 3041, 3055, 3074, 3079, 3080, 3089, 3093, 3097, 3118, 3139, 3565
Zero-point energy: 6.213 eV
Entropy at 298.15 K (vibrations below 60 cm^-1 counted as 60): 461.4 J/(mol K)
Rotational constants (GHz): 1.396, 0.404, 0.386